## Bonds broken and formed (computed, isolated molecules, 298.15 K, bond dissociation enthalpies in kJ/mol, machine-learned potential, ±2 kJ/mol)

O=[N+]([O-])c1ccc(S)cc1C(F)(F)F + chloromethane, CCl → nitromethane, C[N+](=O)[O-] + FC(F)(F)c1cc(S)ccc1Cl: ΔH -21 kJ/mol
  broken: N-C in O=[N+]([O-])c1ccc(S)cc1C(F)(F)F 281, C-Cl in chloromethane, CCl 350
  formed: N-C in nitromethane, C[N+](=O)[O-] 253, C-Cl in FC(F)(F)c1cc(S)ccc1Cl 399

O=[N+]([O-])c1ccns1 + water, O → Oc1ccns1 + O=[NH+][O-]: ΔH 33 kJ/mol
  broken: C-N in O=[N+]([O-])c1ccns1 295, O-H in water, O 496
  formed: C-O in Oc1ccns1 464, N-H in O=[NH+][O-] 294